**Conformers, calculated (gas phase, atoms numbered as in the SMILES, hydrogens last, from a machine-learned potential, ±0.4 kJ/mol)**

**C=C(C)[C@H]1NC(=O)[C@@H]1[S@@](C)=O**

conformer	shape	energy above the lowest (kJ/mol)
1	C1-C2-C4-N5 -2°; C6-C8-S9-C10 74°	0.00
2	C1-C2-C4-N5 139°; C6-C8-S9-C10 75°	6.17
3	C1-C2-C4-N5 -137°; C6-C8-S9-C10 73°	10.36

**CC(=O)NC[C@H](Cl)Br**

conformer	shape	energy above the lowest (kJ/mol)
1	C1-C2-N4-C5 -174°; C2-N4-C5-C6 71°; N4-C5-C6-Cl7 -177°	0.00
2	C1-C2-N4-C5 -175°; C2-N4-C5-C6 73°; N4-C5-C6-Cl7 -177°	0.59
3	C1-C2-N4-C5 -173°; C2-N4-C5-C6 113°; N4-C5-C6-Cl7 62°	6.21
4	C1-C2-N4-C5 -176°; C2-N4-C5-C6 113°; N4-C5-C6-Cl7 61°	6.91
5	C1-C2-N4-C5 178°; C2-N4-C5-C6 -112°; N4-C5-C6-Cl7 -176°	12.56

15
CC(=O)NC[C@H](Cl)Br conformer 1, 0.00 kJ/mol
C 2.1663 -1.1228 -0.1810
C 1.1491 -0.0849 0.2133
O 1.4151 1.1010 0.2924
N -0.1056 -0.5532 0.4771
C -1.1811 0.3697 0.7294
C -1.6149 1.1163 -0.5216
Cl -2.8718 2.2823 -0.1073
Br -2.2526 -0.1292 -1.8698
H 3.0979 -0.9078 0.3343
H 2.3470 -1.0394 -1.2514
H 1.8458 -2.1366 0.0469
H -0.3321 -1.4966 0.2203
H -2.0311 -0.1667 1.1444
H -0.8425 1.1155 1.4469
H -0.7895 1.6524 -0.9737

15
CC(=O)NC[C@H](Cl)Br conformer 2, 0.59 kJ/mol
C 1.8477 1.2840 -0.9778
C 1.0554 0.0865 -0.5211
O 1.5665 -0.9442 -0.1226
N -0.3017 0.2217 -0.6093
C -1.1647 -0.8157 -0.1090
C -1.1977 -0.8631 1.4097
Cl -2.1988 -2.2151 1.9400
Br -1.8758 0.8114 2.1254
H 1.5433 2.1780 -0.4349
H 2.9003 1.0932 -0.8024
H 1.6828 1.4594 -2.0398
H -0.6859 1.1396 -0.7443
H -2.1729 -0.6667 -0.4886
H -0.7917 -1.7788 -0.4537
H -0.2068 -0.9901 1.8284

15
CC(=O)NC[C@H](Cl)Br conformer 3, 6.21 kJ/mol
C 1.9041 1.5236 0.3041
C 0.5090 1.0378 0.6007
O -0.3608 1.7749 1.0225
N 0.2935 -0.2901 0.3600
C -1.0171 -0.8652 0.4540
C -1.5654 -1.3237 -0.8848
Cl -0.5345 -2.5986 -1.5721
Br -1.7286 0.1506 -2.1230
H 2.2379 2.1470 1.1284
H 1.8663 2.1408 -0.5915
H 2.6132 0.7142 0.1457
H 1.0296 -0.8374 -0.0482
H -1.0154 -1.7308 1.1193
H -1.6727 -0.0996 0.8651
H -2.5589 -1.7435 -0.7802

15
CC(=O)NC[C@H](Cl)Br conformer 4, 6.91 kJ/mol
C 1.3954 -1.9362 -0.6179
C 0.1208 -1.1310 -0.6437
O -0.9627 -1.6118 -0.9122
N 0.2882 0.2002 -0.3777
C -0.8270 1.0959 -0.2781
C -1.0301 1.6447 1.1223
Cl 0.3950 2.5761 1.6353
Br -1.4007 0.2329 2.3876
H 2.0138 -1.6751 0.2395
H 1.1409 -2.9895 -0.5806
H 1.9672 -1.7420 -1.5246
H 1.1932 0.5285 -0.0911
H -1.7137 0.5378 -0.5735
H -0.7026 1.9504 -0.9464
H -1.8775 2.3189 1.1611

**C=C(C)c1ncnc(NC(C)=O)c1CSc1cscn1**

conformer	shape	energy above the lowest (kJ/mol)
1	C1-C2-C4-N5 -128°; N7-C8-N9-C10 141°; C8-N9-C10-C11 -174°; C8-C13-C14-S15 -47°; C13-C14-S15-C16 -51°	0.00
2	C1-C2-C4-N5 125°; N7-C8-N9-C10 -131°; C8-N9-C10-C11 167°; C8-C13-C14-S15 122°; C13-C14-S15-C16 -57°	2.26
3	C1-C2-C4-N5 121°; N7-C8-N9-C10 125°; C8-N9-C10-C11 -172°; C8-C13-C14-S15 -89°; C13-C14-S15-C16 70°	4.10
4	C1-C2-C4-N5 -125°; N7-C8-N9-C10 127°; C8-N9-C10-C11 -163°; C8-C13-C14-S15 -114°; C13-C14-S15-C16 63°	6.26